# Computed conformers (gas phase, atoms numbered as in the SMILES, hydrogens last, ±0.4 kJ/mol)

## FCCC#CC1CCC1

conformer: shape | ΔE (kJ/mol)
- 1: F1-C2-C3-C4 -180° | 0.0
- 2: F1-C2-C3-C4 -180° | 0.1
- 3: F1-C2-C3-C4 66° | 3.7
- 4: F1-C2-C3-C4 -180° | 3.8
- 5: F1-C2-C3-C4 -65° | 7.2

## C=CCC(=O)CCC(=O)c1cccs1

- 1: C1-C2-C3-C4 -127°; C2-C3-C4-O5 -10°; C3-C4-C6-C7 150°; C4-C6-C7-C8 -66°; C6-C7-C8-O9 -2° | 0.0
- 2: C1-C2-C3-C4 -113°; C2-C3-C4-O5 129°; C3-C4-C6-C7 -152°; C4-C6-C7-C8 66°; C6-C7-C8-O9 3° | 2.2
- 3: C1-C2-C3-C4 -122°; C2-C3-C4-O5 -113°; C3-C4-C6-C7 -161°; C4-C6-C7-C8 66°; C6-C7-C8-O9 7° | 4.5
- 4: C1-C2-C3-C4 9°; C2-C3-C4-O5 -101°; C3-C4-C6-C7 -177°; C4-C6-C7-C8 69°; C6-C7-C8-O9 18° | 6.0
- 5: C1-C2-C3-C4 -128°; C2-C3-C4-O5 -16°; C3-C4-C6-C7 175°; C4-C6-C7-C8 179°; C6-C7-C8-O9 4° | 8.7

## C=C/C=C(\O)CCO

- 1: C1-C2-C3-C4 179°; C3-C4-O5-H13 166°; C3-C4-C6-C7 -125°; C4-C6-C7-O8 -67°; C6-C7-O8-H18 170°; hydrogen bond O5-H···O8 1.89 Å | 0.0
- 2: C1-C2-C3-C4 180°; C3-C4-O5-H13 -1°; C3-C4-C6-C7 -103°; C4-C6-C7-O8 65°; C6-C7-O8-H18 -52° | 6.9
- 3: C1-C2-C3-C4 -180°; C3-C4-O5-H13 -1°; C3-C4-C6-C7 121°; C4-C6-C7-O8 74°; C6-C7-O8-H18 -51° | 7.6
- 4: C1-C2-C3-C4 -42°; C3-C4-O5-H13 -4°; C3-C4-C6-C7 -124°; C4-C6-C7-O8 -74°; C6-C7-O8-H18 51° | 10.0
- 5: C1-C2-C3-C4 -180°; C3-C4-O5-H13 -175°; C3-C4-C6-C7 -103°; C4-C6-C7-O8 64°; C6-C7-O8-H18 -50° | 10.5

## NN[C@H]1CC[C@H]2CCCC[C@@H]21

- 1: H12-N1-N2-C3 32°; N1-N2-C3-C4 72°; C5 on C6 equatorial; C3 on C11 equatorial | 0.0
- 2: H12-N1-N2-C3 85°; N1-N2-C3-C4 60°; C5 on C6 equatorial; C3 on C11 equatorial | 1.7
- 3: H12-N1-N2-C3 86°; N1-N2-C3-C4 172°; C5 on C6 equatorial; C3 on C11 equatorial | 2.0
- 4: H12-N1-N2-C3 -158°; N1-N2-C3-C4 70°; C5 on C6 equatorial; C3 on C11 equatorial | 4.0
- 5: H12-N1-N2-C3 153°; N1-N2-C3-C4 -68°; C5 on C6 equatorial; C3 on C11 equatorial | 4.1

## NN[C@H]1CC[C@@H]2CCCC[C@H]21

- 1: H12-N1-N2-C3 87°; N1-N2-C3-C4 158°; C5 on C6 equatorial; C3 on C11 equatorial | 0.0
- 2: H12-N1-N2-C3 156°; N1-N2-C3-C4 161°; C5 on C6 equatorial; C3 on C11 equatorial | 5.0
- 3: H12-N1-N2-C3 -90°; N1-N2-C3-C4 -60°; C5 on C6 equatorial; C3 on C11 equatorial | 8.7
- 4: H12-N1-N2-C3 -88°; N1-N2-C3-C4 65°; C5 on C6 equatorial; C3 on C11 equatorial | 9.0
- 5: H12-N1-N2-C3 63°; N1-N2-C3-C4 155°; C5 on C6 equatorial; C3 on C11 equatorial | 13.2